# Conformers (calculated, gas phase, atoms numbered as in the SMILES, hydrogens last, machine-learned potential, ±0.1 kcal/mol)

## OB(O)C1(/N=N/c2cnsn2)CCCCC1

conformer,shape,energy above the lowest (kcal/mol)
1,H17-O1-B2-O3 1°; O1-B2-O3-H18 -179°; O1-B2-C4-N5 -143°; B2-C4-N5-N6 -57°; N5-N6-C7-C8 6°; B2 on C4 equatorial; N5 on C4 axial; hydrogen bond O3-H···N6 2.01 Å,0.00
2,H17-O1-B2-O3 -178°; O1-B2-O3-H18 179°; O1-B2-C4-N5 -162°; B2-C4-N5-N6 114°; N5-N6-C7-C8 -157°; B2 on C4 equatorial; N5 on C4 axial; hydrogen bond O3-H···N5 2.20 Å,4.58
3,H17-O1-B2-O3 -174°; O1-B2-O3-H18 179°; O1-B2-C4-N5 -31°; B2-C4-N5-N6 -121°; N5-N6-C7-C8 168°; B2 on C4 axial; N5 on C4 equatorial; hydrogen bond O1-H···N5 2.20 Å,5.68
4,H17-O1-B2-O3 -1°; O1-B2-O3-H18 1°; O1-B2-C4-N5 -85°; B2-C4-N5-N6 112°; N5-N6-C7-C8 -5°; B2 on C4 axial; N5 on C4 equatorial,6.05
5,H17-O1-B2-O3 -5°; O1-B2-O3-H18 5°; O1-B2-C4-N5 -90°; B2-C4-N5-N6 -2°; N5-N6-C7-C8 -159°; B2 on C4 axial; N5 on C4 equatorial,6.82

## OB(O)C1(/N=N\c2cnsn2)CCCCC1

conformer,shape,energy above the lowest (kcal/mol)
1,H17-O1-B2-O3 179°; O1-B2-O3-H18 178°; O1-B2-C4-N5 159°; B2-C4-N5-N6 -75°; N5-N6-C7-C8 -146°; B2 on C4 equatorial; N5 on C4 axial,0.00
2,H17-O1-B2-O3 -9°; O1-B2-O3-H18 5°; O1-B2-C4-N5 -35°; B2-C4-N5-N6 -71°; N5-N6-C7-C8 -138°; B2 on C4 equatorial; N5 on C4 axial,0.45

## OB(O)[C@]1(/N=N\c2ncon2)CCCCNCC1

conformer,shape,energy above the lowest (kcal/mol)
1,H19-O1-B2-O3 -180°; O1-B2-O3-H20 178°; O1-B2-C4-N5 -29°; B2-C4-N5-N6 -85°; N5-N6-C7-N8 -129°,0.00
2,H19-O1-B2-O3 -7°; O1-B2-O3-H20 11°; O1-B2-C4-N5 -149°; B2-C4-N5-N6 66°; N5-N6-C7-N8 126°,0.09
3,H19-O1-B2-O3 -7°; O1-B2-O3-H20 11°; O1-B2-C4-N5 -165°; B2-C4-N5-N6 63°; N5-N6-C7-N8 -27°,0.26
4,H19-O1-B2-O3 -8°; O1-B2-O3-H20 5°; O1-B2-C4-N5 -33°; B2-C4-N5-N6 -75°; N5-N6-C7-N8 -126°,0.29

## OB(O)C1(NOC(F)(F)F)CC1

conformer,shape,energy above the lowest (kcal/mol)
1,H13-O1-B2-O3 -180°; O1-B2-O3-H14 0°; O1-B2-C4-N5 -4°; B2-C4-N5-O6 -85°; C4-N5-O6-C7 145°,0.00
2,H13-O1-B2-O3 -176°; O1-B2-O3-H14 2°; O1-B2-C4-N5 -166°; B2-C4-N5-O6 67°; C4-N5-O6-C7 132°,1.97
3,H13-O1-B2-O3 -176°; O1-B2-O3-H14 3°; O1-B2-C4-N5 15°; B2-C4-N5-O6 -168°; C4-N5-O6-C7 126°,2.33
4,H13-O1-B2-O3 1°; O1-B2-O3-H14 2°; O1-B2-C4-N5 -170°; B2-C4-N5-O6 66°; C4-N5-O6-C7 132°,3.43

## OB(O)[C@]1(Nc2ccncc2)OC[C@@]2(Sc3cc[nH]c3)CCC[C@H]21

conformer,shape,energy above the lowest (kcal/mol)
1,H25-O1-B2-O3 179°; O1-B2-O3-H26 177°; O1-B2-C4-N5 24°; B2-C4-N5-C6 77°; C4-N5-C6-C7 160°,0.00
2,H25-O1-B2-O3 179°; O1-B2-O3-H26 2°; O1-B2-C4-N5 41°; B2-C4-N5-C6 66°; C4-N5-C6-C7 170°,1.95
3,H25-O1-B2-O3 177°; O1-B2-O3-H26 0°; O1-B2-C4-N5 -161°; B2-C4-N5-C6 56°; C4-N5-C6-C7 -163°,2.10
4,H25-O1-B2-O3 1°; O1-B2-O3-H26 -3°; O1-B2-C4-N5 136°; B2-C4-N5-C6 -47°; C4-N5-C6-C7 157°,4.85
5,H25-O1-B2-O3 0°; O1-B2-O3-H26 -3°; O1-B2-C4-N5 -25°; B2-C4-N5-C6 -157°; C4-N5-C6-C7 -2°; hydrogen bond N5-H···O1 2.15 Å,9.00

## OB(O)[C@]1(Nc2ccncc2)OC[C@@]2(Sc3cc[nH]c3)CCC[C@@H]21

conformer,shape,energy above the lowest (kcal/mol)
1,H25-O1-B2-O3 -1°; O1-B2-O3-H26 -173°; O1-B2-C4-N5 -46°; B2-C4-N5-C6 -44°; C4-N5-C6-C7 -26°,0.00
2,H25-O1-B2-O3 -173°; O1-B2-O3-H26 -173°; O1-B2-C4-N5 -35°; B2-C4-N5-C6 -66°; C4-N5-C6-C7 -169°,0.52
3,H25-O1-B2-O3 -175°; O1-B2-O3-H26 2°; O1-B2-C4-N5 88°; B2-C4-N5-C6 89°; C4-N5-C6-C7 155°; hydrogen bond O1-H···O12 2.16 Å,1.30
4,H25-O1-B2-O3 2°; O1-B2-O3-H26 -3°; O1-B2-C4-N5 -68°; B2-C4-N5-C6 -48°; C4-N5-C6-C7 153°,5.48
5,H25-O1-B2-O3 -2°; O1-B2-O3-H26 -3°; O1-B2-C4-N5 -67°; B2-C4-N5-C6 -47°; C4-N5-C6-C7 -29°,8.17